Reaction energies (computed, gas phase, 298.15 K, from a machine-learned potential, ±2 kJ/mol):

reaction: type | ΔH (kJ/mol) | Gibbs energy of reaction (kJ/mol)
C=CN(C)CN + [H][H] -> CCN(C)CN: hydrogenation of the C=C bond | -97.3 | -61.6
C=CN(C)CN + O -> CN(CN)CCO: addition of water to the C=C bond | -15.7 | 33.5
C=CN(C)CN + Br -> CC(Br)N(C)CN: addition of hydrogen bromide to the C=C bond | -78.8 | -34.7
C=CN(C)CN + C=CC=C -> CN(CN)C1CC=CCC1: Diels-Alder reaction with 1,3-butadiene | -133.1 | -71.0
C=CN(C)CO + Cl -> CC(Cl)N(C)CO: addition of hydrogen chloride to the C=C bond | -73.8 | -29.0
C=CN(C)CO + Cl -> CN(CO)CCCl: addition of hydrogen chloride to the C=C bond | -37.9 | 7.0
C=CN(C)CO + O -> CC(O)N(C)CO: addition of water to the C=C bond | -52.6 | -5.8
C=CN(C)CO + Br -> CC(Br)N(C)CO: addition of hydrogen bromide to the C=C bond | -86.3 | -41.8
C=CN(C)COC + ClCl -> C=CN(C)C(Cl)OC + Cl: chlorination of a saturated carbon | -143.4 | -141.2
C=CN(C)COC + BrBr -> COCN(C)C(Br)CBr: addition of bromine to the C=C bond | -119.4 | -73.3
C=CN(C)COC + O -> COCN(C)C(C)O: addition of water to the C=C bond | -48.5 | 0.0
C=CN(C)COC + Br -> COCN(C)C(C)Br: addition of hydrogen bromide to the C=C bond | -77.5 | -33.7
C=CN(C)CS(C)(=O)=O + [H][H] -> CCN(C)CS(C)(=O)=O: hydrogenation of the C=C bond | -94.9 | -58.7
C=CN(C)CS(C)(=O)=O + O -> CC(O)N(C)CS(C)(=O)=O: addition of water to the C=C bond | -51.4 | -2.3
C=CN(C)CS(C)(=O)=O + Br -> CC(Br)N(C)CS(C)(=O)=O: addition of hydrogen bromide to the C=C bond | -75.5 | -30.7
C=CN(C)CS(C)(=O)=O + C=CC=C -> CN(CS(C)(=O)=O)C1CC=CCC1: Diels-Alder reaction with 1,3-butadiene | -140.8 | -78.7
C=CN(C)CSC + ClCl -> C=CN(C)CSCCl + Cl: chlorination of a saturated carbon | -118.9 | -114.9
C=CN(C)CSC + Cl -> CSCN(C)C(C)Cl: addition of hydrogen chloride to the C=C bond | -65.5 | -21.6
C=CN(C)CSC + [H][H] -> CCN(C)CSC: hydrogenation of the C=C bond | -99.5 | -61.7
C=CN(C)CSC + Cl -> CSCN(C)CCCl: addition of hydrogen chloride to the C=C bond | -32.2 | 10.7
C=CN(C)C[N+](=O)[O-] + O -> CN(CCO)C[N+](=O)[O-]: addition of water to the C=C bond | -14.5 | 31.2
C=CN(C)C[N+](=O)[O-] + Br -> CN(CCBr)C[N+](=O)[O-]: addition of hydrogen bromide to the C=C bond | -48.0 | -1.9
C=CN(C)C[N+](=O)[O-] + Cl -> CN(CCCl)C[N+](=O)[O-]: addition of hydrogen chloride to the C=C bond | -38.3 | 7.3
C=CN(C)C[N+](=O)[O-] + 3 [H][H] -> C=CN(C)CN + 2 O: reduction of the nitro group with hydrogen | -440.2 | -425.3
C=CN(C)C[SiH3] + C=CC=C -> CN(C[SiH3])C1CC=CCC1: Diels-Alder reaction with 1,3-butadiene | -143.1 | -79.8
C=CN(C)C[SiH3] + O -> CC(O)N(C)C[SiH3]: addition of water to the C=C bond | -51.1 | -2.4
C=CN(C)C[SiH3] + ClCl -> C=CN(C[SiH3])CCl + Cl: chlorination of a saturated carbon | -139.1 | -135.0
C=CN(C)C[SiH3] + Br -> CC(Br)N(C)C[SiH3]: addition of hydrogen bromide to the C=C bond | -87.0 | -41.8
CC(C)C=CN(C)CS + O -> CC(C)CC(O)N(C)CS: addition of water to the C=C bond | -42.4 | 8.2
CC(C)C=CN(C)CS + Cl -> CC(C)CC(Cl)N(C)CS: addition of hydrogen chloride to the C=C bond | -62.0 | -15.7
CC(C)C=CN(C)CS + O -> CC(C)C(O)CN(C)CS: addition of water to the C=C bond | -33.8 | 16.6
CC(C)C=CN(C)CS + C -> CC + CCC=CN(C)CS: exchange of groups with methane | 16.6 | 11.5
CC=CN(C)CO -> CC=CN(C)C=O + [H][H]: loss of hydrogen from the alcohol | 0.8 | -35.3
CC=CN(C)CO + Cl -> CCC(Cl)N(C)CO: addition of hydrogen chloride to the C=C bond | -73.3 | -27.3
CC=CN(C)CO + ClCl -> CC=CN(CO)CCl + Cl: chlorination of a saturated carbon | -141.0 | -138.4
CC=CN(C)CO + Cl -> CC(Cl)CN(C)CO: addition of hydrogen chloride to the C=C bond | -47.4 | -3.0
CCCN(C)C=CSC + ClCl -> CSC=CN(C)CC(C)Cl + Cl: chlorination of a saturated carbon | -129.6 | -126.0
CCCN(C)C=CSC + ClCl -> CCCN(C)C=CSCCl + Cl: chlorination of a saturated carbon | -122.9 | -118.7
CCCN(C)C=CSC + Br -> CCCN(C)C(Br)CSC: addition of hydrogen bromide to the C=C bond | -71.6 | -25.2
CCCN(C)C=CSC + Cl -> CCCN(C)C(Cl)CSC: addition of hydrogen chloride to the C=C bond | -58.9 | -12.1
CCN(C)C=CCN + O -> CCN(C)CC(O)CN: addition of water to the C=C bond | -35.9 | 13.6
CCN(C)C=CCN + Br -> CCN(C)CC(Br)CN: addition of hydrogen bromide to the C=C bond | -54.5 | -8.5
CCN(C)C=CCN + Br -> CCN(C)C(Br)CCN: addition of hydrogen bromide to the C=C bond | -78.6 | -32.3
CCN(C)C=CCN + C -> CC + CN(C)C=CCN: exchange of groups with methane | 17.4 | 13.9
CN(C)C=CBr + O -> CN(C)C(O)CBr: addition of water to the C=C bond | -50.8 | -3.6
CN(C)C=CBr + C=CC=C -> CN(C)C1CC=CCC1Br: Diels-Alder reaction with 1,3-butadiene | -154.4 | -90.8
CN(C)C=CBr + Br -> CN(C)C(Br)CBr: addition of hydrogen bromide to the C=C bond | -89.4 | -45.0
CN(C)C=CBr + ClCl -> CN(C=CBr)CCl + Cl: chlorination of a saturated carbon | -136.6 | -134.6